## Conformers of C[C@H]1CCCS[C@@]1(C)OC(=O)c1cnc2cnccc2n1, computed (isolated molecules, atoms numbered as in the SMILES, hydrogens last, ±0.4 kJ/mol)

conformer	shape	ΔE (kJ/mol)
1	S6-C7-O9-C10 -65°; C7-O9-C10-O11 -5°; O9-C10-C12-C13 -176°; C1 on C2 equatorial; C8 on C7 equatorial; O9 on C7 axial	0.00
2	S6-C7-O9-C10 -65°; C7-O9-C10-O11 -4°; O9-C10-C12-C13 -1°; C1 on C2 equatorial; C8 on C7 equatorial; O9 on C7 axial	8.12
3	S6-C7-O9-C10 -152°; C7-O9-C10-O11 2°; O9-C10-C12-C13 -170°; C1 on C2 equatorial; C8 on C7 equatorial; O9 on C7 axial	11.19
4	S6-C7-O9-C10 59°; C7-O9-C10-O11 5°; O9-C10-C12-C13 -175°; C1 on C2 equatorial; C8 on C7 equatorial; O9 on C7 axial	12.69
5	S6-C7-O9-C10 -180°; C7-O9-C10-O11 0°; O9-C10-C12-C13 -178°; C1 on C2 axial; C8 on C7 axial; O9 on C7 equatorial	15.23